Calculated bond lengths and angles of C#Cc1coc(CO)n1 (isolated molecules, atoms numbered as in the SMILES, hydrogens last):

bond: length (Å)
C1#C2: 1.205
C2-C3: 1.418
C3:C4: 1.354
C4:O5: 1.366
O5:C6: 1.350
C6-C7: 1.489
C7-O8: 1.404
C6:N9: 1.288
N9:C3: 1.400

angle: value (degrees)
C1-C2-C3: 179.8
C2-C3-C4: 128.5
C2-C3-N9: 123.0
C4-C3-N9: 108.5
C3-C4-O5: 108.2
C4-O5-C6: 104.3
O5-C6-C7: 119.2
O5-C6-N9: 114.9
C7-C6-N9: 125.9
C6-C7-O8: 110.6
C6-N9-C3: 104.2